# Bonds broken and formed, calculated (gas phase, 298.15 K, bond dissociation enthalpies in kJ/mol, machine-learned potential, ±3 kJ/mol)

CS(=O)(=O)c1ccc(C(F)(F)F)nc1 + ClCl -> O=S(=O)(CCl)c1ccc(C(F)(F)F)nc1 + Cl
Broken: C-H in CS(=O)(=O)c1ccc(C(F)(F)F)nc1 437, Cl-Cl in ClCl 242
Formed: C-Cl in O=S(=O)(CCl)c1ccc(C(F)(F)F)nc1 344, H-Cl in Cl 431
ΔH = 679 - 775 = -96 kJ/mol